# Computed reaction thermochemistry (isolated molecules, 298.15 K, from a machine-learned potential, ±3 kJ/mol)

reaction	type	heat of reaction (kJ/mol)	ΔG (kJ/mol)
CP(C)CC(N)(C#N)[Si](C)(C)C + O → CP(C)CC(N)(C(N)=O)[Si](C)(C)C	addition of water to the C≡N bond	-84	-34
CP(C)CC(N)(C#N)[Si](C)(C)C + ClCl → CP(C)C(Cl)C(N)(C#N)[Si](C)(C)C + Cl	chlorination of a saturated carbon	-117	-111